## Computed isomers (gas phase, 298.15 K)

### C16H16FNO2 (±0.9 kcal/mol)

| isomer | relative enthalpy (kcal/mol) |
| --- | --- |
| Cc1c(F)ncc2ccc(C(=O)OC3CCCC3)cc12 | 0.0 |
| C[C@H](CO)c1ccc(CC(=O)c2cccnc2)c(F)c1 | 25.0 |

### C20H36N2OS (±0.3 kcal/mol)

| isomer | relative enthalpy (kcal/mol) |
| --- | --- |
| C1CCC[C@H]2C[C@@H]3CNC[C@]3(CN[C@@H]3CCOS3)CCC[C@H]2CC1 | 0.0 |
| C1CCC[C@H]2C[C@@H]3CNC[C@]3(CN[C@@H]3CCOS3)CCC[C@@H]2CC1 | 1.6 |
| C1CCC[C@H]2C[C@H]3CNC[C@]3(CN[C@@H]3CCOS3)CCC[C@H]2CC1 | 1.6 |
| C1CCC[C@H]2C[C@H]3CNC[C@@]3(CN[C@H]3CCOS3)CCC[C@H]2CC1 | 1.1 |

### C7H13NO3 (±0.5 kcal/mol)

| isomer | relative enthalpy (kcal/mol) |
| --- | --- |
| COC(=O)[C@H]1CCC[C@@H](N)O1 | 10.7 |
| CO[C@H]1CCC[C@H](C(N)=O)O1 | 6.6 |
| CC(C)[C@H]1CO[C@H]([N+](=O)[O-])C1 | 74.0 |
| CC(=O)O[C@H]1CCC[C@H](N)O1 | 0.0 |

### C6H11ClO (±0.18 kcal/mol)

| isomer | relative enthalpy (kcal/mol) |
| --- | --- |
| O[C@@H]1CC[C@@H](Cl)CC1 | 0.0 |
| O[C@@H]1CC[C@H](Cl)CC1 | 0.4 |

### C6H14N2S (±0.4 kcal/mol)

| isomer | relative enthalpy (kcal/mol) |
| --- | --- |
| CNC(=S)NC(C)(C)C | 0.0 |
| CS[C@H]1CCN(CN)C1 | 18.7 |

### C9H9NO (±0.2 kcal/mol)

| isomer | relative enthalpy (kcal/mol) |
| --- | --- |
| N#CC/C=C/Cc1ccco1 | 0.0 |
| N#CC/C=C\Cc1ccco1 | 2.0 |

### C7H9BrO3 (±0.2 kcal/mol)

| isomer | relative enthalpy (kcal/mol) |
| --- | --- |
| C=C(Br)CO/C=C/OC(C)=O | 0.9 |
| C=C(Br)CO/C=C\OC(C)=O | 0.0 |

### C19H29NO4 (±1 kcal/mol)

| isomer | relative enthalpy (kcal/mol) |
| --- | --- |
| C#C[C@]1(CO[C@H]2CC[C@H]3NCCC[C@@H]3O2)CCC[C@@H](C(=O)OC)C1 | 43.8 |
| C#C[C@H]1COC[C@@H]1[C@H](C)[C@]12CCOC[C@H]1NC[C@@H]1CCOCO[C@H]12 | 98.6 |
| COC(=O)[C@H]1C[C@H](C(=O)N2CCOC2)C[C@@H]2C[C@@H]3CCCC[C@@H]3[C@H]21 | 0.0 |